Electron affinities of radicals, calculated (isolated molecules, 298.15 K, from a machine-learned potential, ±0.02 eV):

radical,anion,electron affinity (eV)
O=C([CH]O)C=CCF,O=C(C=CCF)[CH-]O,1.884
[O]CC(=O)C=CCF,O=C(C=CCF)C[O-],2.517
[O]B(O)c1nnsn1,[O-]B(O)c1nnsn1,3.708